Bond dissociation enthalpies (calculated, gas phase, 298.15 K, ±2 kJ/mol):

O=[N+]([O-])c1ccc(C(CO)OP(=O)(O)O)cc1

bond: radicals formed | bond dissociation enthalpy (kJ/mol)
O-P: O=[N+]([O-])c1ccc(C(CO)O[P](=O)O)cc1 + hydroxyl radical, [OH] | 528
O-H: [O]P(=O)(O)OC(CO)c1ccc([N+](=O)[O-])cc1 + hydrogen atom, [H] | 495
O-P: [O]C(CO)c1ccc([N+](=O)[O-])cc1 + O=[P](O)O | 487
C-H: O=[N+]([O-])c1[c]cc(C(CO)OP(=O)(O)O)cc1 + hydrogen atom, [H] | 484
C-H: O=[N+]([O-])c1c[c]c(C(CO)OP(=O)(O)O)cc1 + hydrogen atom, [H] | 474
O-H: [O]CC(OP(=O)(O)O)c1ccc([N+](=O)[O-])cc1 + hydrogen atom, [H] | 455
C-C: O=[N+]([O-])c1cc[c]cc1 + O=P(O)(O)O[CH]CO | 434
C-O: [CH2]C(OP(=O)(O)O)c1ccc([N+](=O)[O-])cc1 + hydroxyl radical, [OH] | 417
C-H: O=[N+]([O-])c1ccc(C([CH]O)OP(=O)(O)O)cc1 + hydrogen atom, [H] | 396
C-H: O=[N+]([O-])c1ccc([C](CO)OP(=O)(O)O)cc1 + hydrogen atom, [H] | 367
C-O: O=[N+]([O-])c1ccc([CH]CO)cc1 + [O]P(=O)(O)O | 362
C-C: O=[N+]([O-])c1ccc([CH]OP(=O)(O)O)cc1 + [CH2]O | 327
C-N: O=[N+][O-] + O=P(O)(O)OC(CO)c1cc[c]cc1 | 306

SC1CCCC1Br

C-H: SC1C[CH]CC1Br + hydrogen atom, [H] | 406
C-H: SC1[CH]CCC1Br + hydrogen atom, [H] | 401
C-H: SC1CCC[C]1Br + hydrogen atom, [H] | 397
C-H: SC1CC[CH]C1Br + hydrogen atom, [H] | 393
C-H: S[C]1CCCC1Br + hydrogen atom, [H] | 368
S-H: [S]C1CCCC1Br + hydrogen atom, [H] | 366
C-Br: SC1[CH]CCC1 + bromine atom, [Br] | 288
C-S: sulfanyl radical, [SH] + BrC1[CH]CCC1 | 288

CC(=O)NCC(O)C#N

C-C: CC(=O)NC[CH]O + [C]#N | 469
N-H: CC(=O)[N]CC(O)C#N + hydrogen atom, [H] | 462
O-H: CC(=O)NCC([O])C#N + hydrogen atom, [H] | 458
C-N: CC([NH])=O + [CH2]C(O)C#N | 421
C-H: [CH2]C(=O)NCC(O)C#N + hydrogen atom, [H] | 413
C-N: acetyl radical, C[C]=O + N#CC(O)C[NH] | 412
C-H: CC(=O)N[CH]C(O)C#N + hydrogen atom, [H] | 402
C-C: methyl radical, [CH3] + N#CC(O)CN[C]=O | 386
C-O: CC(=O)NC[CH]C#N + hydroxyl radical, [OH] | 373
C-H: CC(=O)NC[C](O)C#N + hydrogen atom, [H] | 355
C-C: [CH2]NC(C)=O + N#C[CH]O | 315

CC(=O)c1cccc(OCCN)c1

C-H: CC(=O)c1cc[c]c(OCCN)c1 + hydrogen atom, [H] | 475
C-H: CC(=O)c1[c]ccc(OCCN)c1 + hydrogen atom, [H] | 472
C-H: CC(=O)c1c[c]cc(OCCN)c1 + hydrogen atom, [H] | 472
C-H: CC(=O)c1[c]c(OCCN)ccc1 + hydrogen atom, [H] | 472
C-O: CC(=O)c1c[c]ccc1 + NCC[O] | 430
N-H: CC(=O)c1cccc(OCC[NH])c1 + hydrogen atom, [H] | 423
C-C: acetyl radical, C[C]=O + NCCOc1c[c]ccc1 | 411
C-H: CC(=O)c1cccc(O[CH]CN)c1 + hydrogen atom, [H] | 407
C-H: [CH2]C(=O)c1cccc(OCCN)c1 + hydrogen atom, [H] | 405
C-H: CC(=O)c1cccc(OC[CH]N)c1 + hydrogen atom, [H] | 385
C-N: [CH2]COc1cccc(C(C)=O)c1 + amino radical, [NH2] | 365
C-C: methyl radical, [CH3] + NCCOc1cccc([C]=O)c1 | 356
C-C: [CH2]Oc1cccc(C(C)=O)c1 + [CH2]N | 344
C-O: CC(=O)c1cccc([O])c1 + [CH2]CN | 292

C#CCC1C=CC(CC(C)=O)C=C1

C-H: [C]#CCC1C=CC(CC(C)=O)C=C1 + hydrogen atom, [H] | 556
C-C: [C]#C + [CH2]C1C=CC(CC(C)=O)C=C1 | 528
C-H: C#CCC1[C]=CC(CC(C)=O)C=C1 + hydrogen atom, [H] | 460
C-H: C#CCC1C=[C]C(CC(C)=O)C=C1 + hydrogen atom, [H] | 459
C-H: C#CCC1C=CC(CC([CH2])=O)C=C1 + hydrogen atom, [H] | 404
C-H: C#CCC1C=CC([CH]C(C)=O)C=C1 + hydrogen atom, [H] | 388
C-H: C#C[CH]C1C=CC(CC(C)=O)C=C1 + hydrogen atom, [H] | 375
C-C: C#CCC1C=CC([CH2])C=C1 + acetyl radical, C[C]=O | 355
C-C: C#CCC1C=CC(C[C]=O)C=C1 + methyl radical, [CH3] | 354
C-H: C#CC[C]1C=CC(CC(C)=O)C=C1 + hydrogen atom, [H] | 317
C-H: C#CCC1C=C[C](CC(C)=O)C=C1 + hydrogen atom, [H] | 314
C-C: C#CCC1C=C[CH]C=C1 + [CH2]C(C)=O | 251
C-C: C#C[CH2] + CC(=O)CC1C=C[CH]C=C1 | 228

CP(C)c1ccc(F)[nH]1

C-F: CP(C)c1cc[c][nH]1 + fluorine atom, [F] | 539
C-H: CP(C)c1c[c]c(F)[nH]1 + hydrogen atom, [H] | 504
C-H: CP(C)c1[c]cc(F)[nH]1 + hydrogen atom, [H] | 497
C-H: [CH2]P(C)c1ccc(F)[nH]1 + hydrogen atom, [H] | 404
C-P: C[P]C + Fc1cc[c][nH]1 | 399
N-H: CP(C)C1=CC=C(F)[N]1 + hydrogen atom, [H] | 361
C-P: methyl radical, [CH3] + C[P]c1ccc(F)[nH]1 | 286

O=C(C=CCCl)CCO

C-H: O=C([C]=CCCl)CCO + hydrogen atom, [H] | 461
C-H: O=C(C=[C]CCl)CCO + hydrogen atom, [H] | 460
O-H: [O]CCC(=O)C=CCCl + hydrogen atom, [H] | 452
C-C: [CH]=CC(=O)CCO + [CH2]Cl | 416
C-C: O=[C]CCO + [CH]=CCCl | 409
C-O: [CH2]CC(=O)C=CCCl + hydroxyl radical, [OH] | 402
C-H: O=C(C=CCCl)C[CH]O + hydrogen atom, [H] | 397
C-H: O=C([CH]CO)C=CCCl + hydrogen atom, [H] | 392
C-C: O=[C]C=CCCl + [CH2]CO | 362
C-C: [CH2]C(=O)C=CCCl + [CH2]O | 346
C-H: O=C(C=C[CH]Cl)CCO + hydrogen atom, [H] | 338
C-Cl: [CH2]C=CC(=O)CCO + chlorine atom, [Cl] | 276

C#CCNS(=O)(=O)c1cccc(S(C)(=O)=O)c1

C-H: [C]#CCNS(=O)(=O)c1cccc(S(C)(=O)=O)c1 + hydrogen atom, [H] | 561
C-C: [C]#C + [CH2]NS(=O)(=O)c1cccc(S(C)(=O)=O)c1 | 497
C-H: C#CCNS(=O)(=O)c1[c]ccc(S(C)(=O)=O)c1 + hydrogen atom, [H] | 481
C-H: C#CCNS(=O)(=O)c1[c]c(S(C)(=O)=O)ccc1 + hydrogen atom, [H] | 480
C-H: C#CCNS(=O)(=O)c1cc[c]c(S(C)(=O)=O)c1 + hydrogen atom, [H] | 480
C-H: C#CCNS(=O)(=O)c1c[c]cc(S(C)(=O)=O)c1 + hydrogen atom, [H] | 476
C-H: C#CCNS(=O)(=O)c1cccc(S([CH2])(=O)=O)c1 + hydrogen atom, [H] | 437
N-H: C#CC[N]S(=O)(=O)c1cccc(S(C)(=O)=O)c1 + hydrogen atom, [H] | 435
C-S: C#CCN[S](=O)=O + CS(=O)(=O)c1c[c]ccc1 | 357
C-H: C#C[CH]NS(=O)(=O)c1cccc(S(C)(=O)=O)c1 + hydrogen atom, [H] | 356
C-S: C#CCNS(=O)(=O)c1c[c]ccc1 + C[S](=O)=O | 347
C-N: C#C[CH2] + CS(=O)(=O)c1cccc(S([NH])(=O)=O)c1 | 325
N-S: C#CC[NH] + CS(=O)(=O)c1cccc([S](=O)=O)c1 | 318
C-S: C#CCNS(=O)(=O)c1cccc([S](=O)=O)c1 + methyl radical, [CH3] | 304